# Geometry, computed (isolated molecules, Å, at the energy minimum)

## CCC(=O)O/N=C/CCl, C5H8ClNO2

Rotational constants (GHz): 5.712, 0.413, 0.403

17
C5H8ClNO2
H 1.6419 1.7772 -0.6980
C 0.6664 1.7091 -1.1817
H 1.1357 3.0426 -2.8025
H 0.0181 2.4083 -0.6519
C 0.1332 0.3228 -0.9388
H -0.1402 -3.1241 3.1151
H -0.2282 1.9678 -3.1288
H -1.2977 -3.2217 1.7628
O -0.2012 -0.4704 -1.7631
C 0.7513 2.0348 -2.6613
C -0.9091 -2.5960 2.5586
C -0.3943 -1.3151 2.0086
H 1.4089 1.3370 -3.1743
Cl -2.2339 -2.2630 3.7108
O 0.0931 0.1031 0.4204
H -0.0070 -0.5524 2.6777
N -0.4371 -1.1601 0.7464

## CC(=O)[C@]1(S(N)(=O)=O)[C@@H](CN)CCCO[C@H]1NN, C9H20N4O4S

Rotational constants (GHz): 0.481, 0.423, 0.352

38
C9H20N4O4S
N 0.0007 2.1298 1.5354
S 1.3797 -0.7919 1.2184
H 0.4841 1.6843 2.3032
H -2.4272 0.6837 -1.4769
C 0.5735 0.2858 -0.0096
N 1.0242 -2.8030 -1.2590
H 0.3099 -2.6130 0.6583
H 0.6043 -1.6012 -2.9214
C 2.8775 1.6513 0.1218
H -3.4893 -0.6705 -1.1879
H 2.7414 1.7401 1.1958
H -1.5570 -1.6818 -2.0303
C -0.5387 1.1430 0.6501
H -0.1487 0.3063 -1.9518
H -3.2588 -0.6171 1.1400
H 3.2704 2.5737 -0.2937
O 2.5510 -1.3236 0.5902
H -1.8296 2.4621 2.2974
H -1.0272 1.6858 -0.1637
C 0.9622 -1.4772 -1.8989
H 0.8876 -3.5330 -1.9416
H -3.3100 1.0952 0.7045
C -2.5589 -0.2052 -0.8573
O -1.4909 0.3049 1.2995
H -0.4869 -1.7211 1.8816
H -1.2143 3.6891 1.3896
H 1.9356 -2.9373 -0.8433
C 1.5822 1.3474 -0.5690
N -0.9886 2.9912 2.0853
O 1.2540 1.9314 -1.5771
H 3.5751 0.8331 -0.0530
C -2.7298 0.1720 0.6076
O 1.5013 -0.0624 2.4422
C -1.3924 -1.1635 -1.0826
H 1.9535 -1.0283 -1.9625
C -0.0141 -0.4972 -1.2238
H -1.4011 -1.9401 -0.3203
N 0.3955 -2.0428 1.5026

## CC(=O)[C@]1(S(N)(=O)=O)[C@@H](CN)CCCO[C@@H]1NN, C9H20N4O4S

Rotational constants (GHz): 0.481, 0.446, 0.351

38
C9H20N4O4S
N 2.1938 -2.2894 -0.2902
S -1.0456 -1.9002 -0.4555
H 2.4953 0.0667 -1.6266
C -0.3032 0.9929 2.4932
H 3.0199 -0.5598 0.6268
C 0.0500 2.5164 -1.5239
H -0.5340 2.2968 -2.4232
H -3.1233 0.1436 -0.8470
H -0.9382 1.0495 3.3718
O -0.9926 -1.2624 2.3646
C 2.0621 -1.0808 0.5315
H -3.6879 1.3918 1.2935
N -2.6617 0.8725 -0.3212
H 0.1084 3.5983 -1.4190
H 0.7334 0.9060 2.8275
C 1.4687 0.3956 -1.4478
H -0.4108 1.8822 1.8823
H 3.0999 -2.7141 -0.1522
N -2.9670 0.7238 1.0635
H -0.6950 -3.0825 1.3349
H -1.1677 0.5048 -1.6332
H 1.2619 0.8391 0.6063
H 0.8544 -0.1055 -2.1949
O -0.6526 2.0447 -0.3826
C 1.0792 -0.0377 -0.0170
H 0.5929 -3.1766 0.2030
C -1.2504 0.7812 -0.5789
C -0.6704 -0.2656 1.7488
C 1.4397 1.9138 -1.6249
H 1.7626 -1.3813 1.5391
N -0.4208 -3.1370 0.3614
H -3.3207 -0.2122 1.2332
H 1.8641 2.1843 -2.5944
O -2.4624 -1.9180 -0.2460
H 2.1077 -2.0722 -1.2748
C -0.4438 -0.3059 0.2216
O -0.5245 -1.9658 -1.7894
H 2.0785 2.3630 -0.8602

## COc1nc(CCO)cs1, C6H9NO2S

Rotational constants (GHz): 1.610, 0.907, 0.599

19
C6H9NO2S
O 1.6377 -1.7584 0.2092
C 0.6850 -1.9435 1.2361
H 1.1449 -2.6048 1.9685
O -0.7421 1.6400 -2.1919
H 0.4147 0.0668 -2.8974
H -0.2851 -0.8337 2.8090
S -2.2573 1.7750 -0.0468
C -0.8737 1.2375 -0.9319
C -1.6791 0.8693 1.3058
H 0.3940 1.5778 -3.8498
H -2.2231 0.8445 2.2339
H 1.3045 -1.0387 -0.3411
H -0.2136 -2.4392 0.8524
H 1.2089 -0.1147 2.2052
N -0.0527 0.4673 -0.2920
C 0.4309 1.1535 -2.8536
C 0.2932 -0.6301 1.9071
C -0.5102 0.2500 1.0034
H 1.3233 1.4813 -2.3259

## C#C[C@@H]1CC[C@@H](c2ccncc2)CC1, C13H15N

Rotational constants (GHz): 2.524, 0.294, 0.294

29
C13H15N
C -2.1012 0.2804 0.6707
H 0.7569 -1.4364 0.7353
H -2.6226 0.4518 -0.2747
H 0.8393 -1.7315 -0.9921
H -0.7890 1.9771 0.4259
H -1.0704 -2.9640 0.0393
C -1.1458 -1.8952 -0.1603
C 1.5144 0.8769 -0.5541
H 1.3021 1.5469 -2.5883
C -0.7128 0.9056 0.6162
C 3.6529 1.4595 0.3740
C 0.2383 -1.2616 -0.2121
H -1.5447 -1.3950 1.8851
H -0.3461 0.3961 -1.4265
C -4.4566 -2.3123 0.9392
H 3.5570 2.5578 -2.6703
C 3.2138 2.0698 -1.7669
C 1.9460 1.5015 -1.7199
H 2.1456 0.3984 1.4576
N 4.0709 2.0594 -0.7447
C 2.4073 0.8641 0.5170
C -3.3512 -1.8302 0.9475
H -5.4282 -2.7395 0.9416
H -0.2214 0.7902 1.5869
H -1.6419 -1.7844 -1.1280
H 4.3541 1.4550 1.1986
C 0.1514 0.2467 -0.4623
C -2.0179 -1.2313 0.9110
H -2.7002 0.7441 1.4544